Computed geometry and vibrations (isolated molecules, Å, at the energy minimum)

CO[C@@](O)(COC(F)(F)F)c1ccc(N)cc1, C10H12F3NO3:

Harmonic vibrations (cm^-1): 17, 36, 47, 53, 92, 115, 140, 163, 203, 214, 221, 253, 291, 325, 373, 377, 395, 419, 438, 451, 462, 502, 529, 570, 606, 625, 632, 634, 649, 685, 743, 776, 836, 838, 848, 894, 928, 965, 984, 992, 1036, 1084, 1088, 1100, 1140, 1150, 1186, 1191, 1195, 1202, 1223, 1244, 1276, 1294, 1309, 1317, 1332, 1354, 1395, 1443, 1466, 1478, 1498, 1501, 1524, 1560, 1634, 1657, 1675, 3037, 3082, 3111, 3151, 3155, 3173, 3175, 3192, 3216, 3573, 3677, 3795
Zero-point energy: 581.4 kJ/mol
Entropy at 298.15 K (vibrations below 60 cm^-1 counted as 60): 540.7 J/(mol K)
Rotational constants (GHz): 0.896, 0.223, 0.206

29
CO[C@@](O)(COC(F)(F)F)c1ccc(N)cc1
H 2.938 -1.481 -2.007
H -1.748 -0.487 1.316
H 0.494 -2.495 -4.445
C -1.369 -0.344 3.996
F -0.492 -1.313 4.289
C 0.323 0.032 -0.462
C -0.351 -0.921 -2.581
F -2.529 -0.951 3.724
C -0.058 0.751 0.813
H -1.119 -1.100 -3.322
C 1.926 -1.134 -1.843
C -0.655 -0.222 -1.422
O -0.979 1.788 0.587
C 1.616 -0.434 -0.685
H -0.162 -1.112 1.868
C -0.473 2.855 -0.203
C 0.946 -1.389 -2.804
H 2.383 -0.240 0.049
F -1.530 0.403 5.073
C -0.778 -0.226 1.733
H -1.660 0.147 -1.267
N 1.269 -2.040 -3.994
H -0.154 2.502 -1.185
H -1.293 3.556 -0.319
O -0.955 0.440 2.996
O 1.111 1.217 1.428
H 0.863 1.497 2.315
H 0.364 3.345 0.290
H 2.071 -2.645 -3.935

FC(F)[C@@]12CCCC[C@H]1CNCC2, C10H17F2N:

Harmonic vibrations (cm^-1): 62, 120, 148, 187, 220, 278, 286, 297, 336, 372, 378, 409, 429, 482, 491, 527, 561, 596, 616, 761, 806, 816, 840, 862, 890, 910, 936, 974, 983, 1012, 1038, 1062, 1070, 1084, 1112, 1122, 1141, 1155, 1168, 1181, 1183, 1209, 1217, 1224, 1267, 1299, 1305, 1321, 1342, 1356, 1368, 1374, 1378, 1387, 1396, 1406, 1408, 1434, 1444, 1481, 1488, 1494, 1500, 1505, 1514, 1518, 1527, 2993, 3004, 3014, 3022, 3027, 3031, 3036, 3041, 3065, 3070, 3077, 3080, 3083, 3090, 3097, 3128, 3536
Zero-point energy: 702.5 kJ/mol
Entropy at 298.15 K (vibrations below 60 cm^-1 counted as 60): 429.8 J/(mol K)
Rotational constants (GHz): 1.041, 0.794, 0.614

30
FC(F)[C@@]12CCCC[C@H]1CNCC2
H 0.395 1.607 2.317
C 0.112 1.489 1.269
H 1.369 -0.181 0.908
H 0.830 3.439 0.648
H -0.078 -3.670 -0.155
H 0.042 -0.788 2.820
C 0.294 0.031 0.863
H -1.734 1.225 -0.766
C -0.080 -0.216 -0.614
H -0.938 1.788 1.200
C -1.517 0.174 -0.938
C -0.345 -0.970 1.815
H -1.512 -2.655 -0.001
C 0.985 2.389 0.395
H 1.853 0.345 -1.320
H 1.462 2.729 -1.680
C 0.826 0.686 -1.473
H -0.244 2.568 -1.369
C -0.420 -2.660 0.074
F -1.781 -0.077 -2.254
H 0.597 0.545 -2.530
H 1.259 -1.836 -0.951
C 0.735 2.166 -1.095
H -1.432 -0.831 1.846
H -0.306 -2.989 2.079
N 0.052 -2.317 1.414
F -2.441 -0.537 -0.229
C 0.177 -1.694 -0.943
H -0.194 -1.924 -1.942
H 2.033 2.163 0.612

C1CCC[C@@]23SC[C@@H]2OCC[C@@H]3CC1, C12H20OS:

Harmonic vibrations (cm^-1): 69, 112, 156, 177, 190, 216, 238, 271, 280, 327, 351, 380, 392, 417, 459, 474, 511, 530, 568, 608, 654, 728, 751, 793, 819, 832, 879, 886, 900, 905, 943, 967, 984, 998, 1003, 1018, 1042, 1068, 1084, 1120, 1126, 1131, 1134, 1163, 1166, 1171, 1198, 1228, 1234, 1251, 1261, 1274, 1290, 1298, 1303, 1325, 1337, 1358, 1365, 1375, 1383, 1385, 1390, 1396, 1406, 1410, 1412, 1476, 1476, 1488, 1488, 1493, 1500, 1507, 1510, 1525, 2970, 2981, 3011, 3012, 3019, 3025, 3033, 3036, 3042, 3046, 3053, 3060, 3067, 3072, 3083, 3088, 3089, 3108, 3108, 3160
Zero-point energy: 803.9 kJ/mol
Entropy at 298.15 K (vibrations below 60 cm^-1 counted as 60): 452.1 J/(mol K)
Rotational constants (GHz): 0.954, 0.507, 0.469

34
C1CCC[C@@]23SC[C@@H]2OCC[C@@H]3CC1
H -2.867 -0.452 -2.800
H -1.103 -0.605 -2.742
H 1.741 -0.218 -1.201
C -0.831 -1.206 1.335
C 2.097 0.270 -0.290
H 3.473 -1.278 0.237
C 1.674 -1.833 1.248
H 2.952 0.874 -0.601
H -2.160 3.361 -1.114
H -1.559 -0.655 1.939
S -1.545 2.015 0.884
H -2.927 -0.464 -0.299
C -0.432 0.888 -0.086
C -0.779 -0.595 -0.060
C -1.986 -0.239 -2.199
C -0.810 1.654 -1.389
C 2.628 -0.765 0.704
H 3.040 -0.221 1.559
H -1.235 -2.217 1.220
O -1.939 1.171 -2.079
H -0.486 3.682 -0.569
H 1.298 -2.454 0.429
C -2.065 -0.873 -0.830
H 1.117 1.250 1.364
H 0.764 -0.358 2.540
H 0.035 1.755 -2.084
C 1.025 1.212 0.280
C -1.263 2.931 -0.682
H 0.014 -1.101 -0.619
H 2.278 -2.498 1.867
C 0.497 -1.314 2.090
H -2.202 -1.953 -0.923
H 1.222 2.231 -0.059
H 0.334 -1.995 2.928

C1CCC[C@@]23SC[C@H]2OCC[C@@H]3CC1, C12H20OS:

Harmonic vibrations (cm^-1): 96, 128, 145, 190, 192, 232, 240, 259, 276, 299, 329, 366, 398, 418, 448, 470, 510, 545, 571, 587, 646, 689, 738, 805, 810, 852, 863, 872, 892, 914, 942, 958, 977, 990, 1013, 1044, 1051, 1058, 1099, 1101, 1121, 1138, 1151, 1160, 1164, 1177, 1189, 1218, 1233, 1245, 1260, 1278, 1280, 1295, 1317, 1336, 1361, 1368, 1373, 1378, 1384, 1387, 1397, 1402, 1405, 1407, 1432, 1482, 1488, 1491, 1496, 1502, 1504, 1506, 1509, 1525, 3010, 3015, 3018, 3022, 3023, 3026, 3030, 3033, 3044, 3048, 3060, 3063, 3072, 3073, 3077, 3081, 3086, 3093, 3097, 3165
Zero-point energy: 804.6 kJ/mol
Entropy at 298.15 K (vibrations below 60 cm^-1 counted as 60): 449.1 J/(mol K)
Rotational constants (GHz): 0.879, 0.577, 0.494

34
C1CCC[C@@]23SC[C@H]2OCC[C@@H]3CC1
C 0.495 -1.305 -2.173
H -1.821 1.717 1.563
H 1.477 1.190 -0.900
H 2.091 -1.788 -0.830
O 0.929 2.224 1.791
H -0.172 -2.544 -0.510
C 1.623 -0.098 2.607
H 1.558 -0.197 3.685
C -1.925 -1.457 -1.168
C 0.650 0.860 1.949
H -0.795 -3.015 -2.059
C -0.581 -2.142 -1.440
H -2.950 0.005 0.015
H -1.930 -1.063 0.963
H -0.281 0.739 2.510
C -0.868 0.533 -0.005
S 0.778 -1.442 1.657
H 2.653 0.012 2.283
H -0.658 0.756 -1.052
C 1.616 0.248 -0.361
H -2.215 -0.906 -2.069
C 1.735 -0.904 -1.363
H 2.568 0.333 0.164
H 0.435 3.022 -0.045
H -0.385 3.730 1.350
C 0.471 0.101 0.638
H 0.863 -1.905 -3.007
H 0.038 -0.425 -2.632
C -0.058 2.792 0.904
C -1.263 1.880 0.640
C -1.982 -0.503 0.025
H -2.685 -2.228 -1.026
H 2.524 -0.632 -2.067
H -1.935 2.412 -0.035

C1CCC[C@@]23SC[C@H]2OCC[C@H]3CC1, C12H20OS:

Harmonic vibrations (cm^-1): 79, 103, 148, 186, 207, 222, 248, 282, 290, 315, 346, 382, 395, 423, 445, 485, 494, 517, 584, 609, 640, 677, 729, 766, 821, 839, 866, 874, 910, 931, 936, 954, 986, 995, 1016, 1032, 1050, 1076, 1084, 1098, 1123, 1137, 1144, 1160, 1167, 1188, 1197, 1213, 1231, 1245, 1265, 1278, 1287, 1302, 1312, 1328, 1349, 1366, 1369, 1376, 1382, 1390, 1398, 1401, 1406, 1412, 1444, 1475, 1487, 1489, 1494, 1495, 1506, 1510, 1511, 1521, 2979, 2994, 3019, 3019, 3027, 3030, 3035, 3039, 3043, 3044, 3058, 3066, 3075, 3077, 3078, 3086, 3088, 3096, 3116, 3163
Zero-point energy: 804.7 kJ/mol
Entropy at 298.15 K (vibrations below 60 cm^-1 counted as 60): 450.7 J/(mol K)
Rotational constants (GHz): 0.919, 0.550, 0.454

34
C1CCC[C@@]23SC[C@H]2OCC[C@H]3CC1
H 2.745 2.171 0.033
C 0.562 2.268 -0.279
C 0.349 0.821 0.171
H 2.005 -1.190 1.185
H -1.142 0.125 -2.067
C 1.246 -0.181 -0.570
C -1.154 0.573 0.042
H -1.486 -1.482 -0.470
H -1.505 3.095 -1.499
C -0.947 2.262 -1.944
H -0.930 -3.527 1.215
C -1.671 -0.823 0.380
H 1.970 3.555 0.863
H -1.815 -1.645 2.385
H -2.757 -0.766 0.476
H -2.589 0.953 -1.535
C 1.696 -1.451 0.170
H -0.216 2.864 0.216
O 0.443 2.453 -1.664
C -1.502 0.930 -1.423
H -0.395 -0.683 2.118
S 1.197 1.341 1.753
C 1.835 2.543 0.496
C -0.241 -2.695 1.382
H 0.172 -2.664 -0.745
H 2.148 0.354 -0.872
H 0.325 -2.941 2.284
H -1.640 1.294 0.708
H 0.760 -0.470 -1.505
H 1.309 -3.557 0.217
H -1.054 2.316 -3.025
C 0.725 -2.635 0.198
H 2.601 -1.786 -0.340
C -1.045 -1.422 1.646

FC(F)(F)c1ccc([C@@H](Cl)CC2CC2)cc1, C12H12ClF3:

Harmonic vibrations (cm^-1): 6, 29, 37, 59, 93, 118, 137, 152, 213, 250, 268, 312, 363, 401, 408, 411, 426, 489, 536, 584, 609, 623, 644, 732, 760, 779, 788, 822, 825, 842, 855, 864, 928, 947, 976, 993, 1007, 1037, 1050, 1072, 1082, 1093, 1125, 1141, 1156, 1177, 1204, 1206, 1208, 1228, 1232, 1239, 1258, 1321, 1340, 1342, 1359, 1382, 1428, 1452, 1474, 1489, 1520, 1559, 1631, 1669, 3042, 3087, 3104, 3140, 3147, 3165, 3184, 3189, 3211, 3212, 3228, 3242
Zero-point energy: 566.5 kJ/mol
Entropy at 298.15 K (vibrations below 60 cm^-1 counted as 60): 518.2 J/(mol K)
Rotational constants (GHz): 0.775, 0.228, 0.198

28
FC(F)(F)c1ccc([C@@H](Cl)CC2CC2)cc1
H 1.222 0.631 -3.249
C -0.687 1.213 1.792
H 1.176 1.307 2.837
C 0.045 -1.065 -2.663
H -1.136 1.124 0.812
H 2.002 1.100 -0.954
H -0.900 0.175 3.742
C -1.400 2.104 2.766
H -0.257 -2.230 0.496
H 0.959 -0.992 2.002
Cl 3.115 -0.255 1.484
C -0.372 -1.874 -1.614
C -1.464 0.609 2.929
C 0.064 -1.600 -0.323
H -0.794 2.658 3.468
C 0.817 1.146 1.819
C 1.326 0.276 -1.136
F 0.391 -0.902 -4.985
F -1.628 -0.695 -4.273
F -0.683 -2.627 -4.266
C 1.320 -0.210 1.338
C -0.464 -1.325 -4.049
H -2.396 0.114 2.706
H -1.025 -2.714 -1.804
H 1.251 1.929 1.195
H -2.289 2.615 2.428
C 0.910 -0.525 -0.073
C 0.895 0.012 -2.427